Computed deprotonation enthalpies (gas phase, 298.15 K, ±0.02 eV):

NC(=O)c1cc(C=O)ccn1

ion formed	atom	deprotonation enthalpy (eV)
[NH-]C(=O)c1cc(C=O)ccn1	N	15.411

COC(=O)CC(=O)OOC(C)=O

ion formed	atom	deprotonation enthalpy (eV)
COC(=O)[CH-]C(=O)OOC(C)=O	C	14.545

Cc1nc2c([nH]1)CCC2

ion formed	atom	deprotonation enthalpy (eV)
Cc1nc2c([n-]1)CCC2	N	15.201